Calculated heats of reaction (isolated molecules, 298.15 K, ±0.04 eV):

reaction                                                        reaction enthalpy (eV)  ΔG (eV)
CC(=O)CNC(=O)c1cccc(N)c1 + CN -> CN=C(C)CNC(=O)c1cccc(N)c1 + O  0.050                   0.123